Isomers of C9H12N2 (calculated, isolated molecules, 298.15 K, ±0.9 kJ/mol)

isomer	relative enthalpy (kJ/mol)
Nc1ccc([C@H]2C[C@H]2N)cc1	5
Nc1ccc([C@H]2C[C@@H]2N)cc1	0